Reaction enthalpies from bond strengths, calculated (gas phase, 298.15 K, bond dissociation enthalpies in kJ/mol, from a machine-learned potential, ±2 kJ/mol):

NC=Cc1cccc(N)c1 + F → NF + NC=Cc1ccccc1: ΔH 243.5 kJ/mol
  broken: N-C in NC=Cc1cccc(N)c1 434.5, F-H in F 570.3
  formed: N-F in NF 291.8, C-H in NC=Cc1ccccc1 469.5